# Conformers, computed (isolated molecules, atoms numbered as in the SMILES, hydrogens last, machine-learned potential, ±0.4 kJ/mol)

## C=C[C@@H](OC(=O)COC(C)=O)c1ccc(C)cc1

| conformer | shape | energy above the lowest (kJ/mol) |
| --- | --- | --- |
| 1 | C1-C2-C3-O4 1°; C2-C3-O4-C5 -154°; C3-O4-C5-O6 2°; O4-C5-C7-O8 -174°; C5-C7-O8-C9 72° | 0.00 |
| 2 | C1-C2-C3-O4 -5°; C2-C3-O4-C5 -88°; C3-O4-C5-O6 -1°; O4-C5-C7-O8 5°; C5-C7-O8-C9 -77° | 0.72 |
| 3 | C1-C2-C3-O4 -1°; C2-C3-O4-C5 -155°; C3-O4-C5-O6 4°; O4-C5-C7-O8 176°; C5-C7-O8-C9 -73° | 1.08 |
| 4 | C1-C2-C3-O4 4°; C2-C3-O4-C5 -162°; C3-O4-C5-O6 5°; O4-C5-C7-O8 -1°; C5-C7-O8-C9 76° | 2.54 |
| 5 | C1-C2-C3-O4 -131°; C2-C3-O4-C5 -149°; C3-O4-C5-O6 -1°; O4-C5-C7-O8 -7°; C5-C7-O8-C9 -71° | 2.60 |

## C=C[C@@H](OC(=O)COC(F)(F)F)B(O)O

| conformer | shape | energy above the lowest (kJ/mol) |
| --- | --- | --- |
| 1 | C1-C2-C3-O4 119°; C2-C3-O4-C5 -159°; C3-O4-C5-O6 -6°; O4-C5-C7-O8 175°; C5-C7-O8-C9 -177°; hydrogen bond O14-H···O6 1.94 Å | 0.00 |
| 2 | C1-C2-C3-O4 133°; C2-C3-O4-C5 78°; C3-O4-C5-O6 -1°; O4-C5-C7-O8 -179°; C5-C7-O8-C9 -170° | 0.08 |
| 3 | C1-C2-C3-O4 129°; C2-C3-O4-C5 173°; C3-O4-C5-O6 0°; O4-C5-C7-O8 -15°; C5-C7-O8-C9 -90° | 2.69 |

## C=C[C@@H](OC(=O)COC(F)(F)F)C(F)F

| conformer | shape | energy above the lowest (kJ/mol) |
| --- | --- | --- |
| 1 | C1-C2-C3-O4 127°; C2-C3-O4-C5 -158°; C3-O4-C5-O6 -2°; O4-C5-C7-O8 173°; C5-C7-O8-C9 -93° | 0.00 |
| 2 | C1-C2-C3-O4 123°; C2-C3-O4-C5 -157°; C3-O4-C5-O6 -2°; O4-C5-C7-O8 180°; C5-C7-O8-C9 96° | 0.32 |
| 3 | C1-C2-C3-O4 117°; C2-C3-O4-C5 -85°; C3-O4-C5-O6 -5°; O4-C5-C7-O8 -11°; C5-C7-O8-C9 -91° | 1.24 |
| 4 | C1-C2-C3-O4 125°; C2-C3-O4-C5 -157°; C3-O4-C5-O6 -3°; O4-C5-C7-O8 175°; C5-C7-O8-C9 176° | 1.36 |
| 5 | C1-C2-C3-O4 2°; C2-C3-O4-C5 -157°; C3-O4-C5-O6 -3°; O4-C5-C7-O8 176°; C5-C7-O8-C9 178° | 2.59 |

## C=C[C@@H](OC(=O)COC)C(=O)OC

| conformer | shape | energy above the lowest (kJ/mol) |
| --- | --- | --- |
| 1 | C1-C2-C3-O4 -3°; C2-C3-O4-C5 -169°; C3-O4-C5-O6 6°; O4-C5-C7-O8 22°; C5-C7-O8-C9 72° | 0.00 |
| 2 | C1-C2-C3-O4 127°; C2-C3-O4-C5 -175°; C3-O4-C5-O6 4°; O4-C5-C7-O8 -177°; C5-C7-O8-C9 -75° | 1.38 |
| 3 | C1-C2-C3-O4 132°; C2-C3-O4-C5 -177°; C3-O4-C5-O6 2°; O4-C5-C7-O8 -177°; C5-C7-O8-C9 -75° | 5.83 |
| 4 | C1-C2-C3-O4 130°; C2-C3-O4-C5 -177°; C3-O4-C5-O6 2°; O4-C5-C7-O8 -22°; C5-C7-O8-C9 -71° | 6.17 |
| 5 | C1-C2-C3-O4 105°; C2-C3-O4-C5 72°; C3-O4-C5-O6 0°; O4-C5-C7-O8 -179°; C5-C7-O8-C9 74° | 10.54 |